# Reaction enthalpies from bond strengths (computed, gas phase, 298.15 K, bond dissociation enthalpies in kcal/mol, machine-learned potential, ±0.5 kcal/mol)

CS(=O)(=O)CCCC=O + CCl → CCCC=O + CS(=O)(=O)CCl: ΔH 5.4 kcal/mol
  broken: C-C in CS(=O)(=O)CCCC=O 93.6, C-Cl in CCl 83.6
  formed: C-C in CCCC=O 89.4, C-Cl in CS(=O)(=O)CCl 82.4

CSCC(C)CC=O + F → O=CF + CSCC(C)C: ΔH -1.3 kcal/mol
  broken: C-C in CSCC(C)CC=O 84.7, F-H in F 136.3
  formed: C-F in O=CF 120.5, C-H in CSCC(C)C 101.8

C[Si](C)(C)C(CC=O)CCCO + N → C[Si](C)(C)C(CN)CC=O + CCO: ΔH 8.7 kcal/mol
  broken: C-C in C[Si](C)(C)C(CC=O)CCCO 87.4, N-H in N 107.2
  formed: C-N in C[Si](C)(C)C(CN)CC=O 84.0, C-H in CCO 101.9